Bonds broken and formed (calculated, gas phase, 298.15 K, bond dissociation enthalpies in kcal/mol, ±0.5 kcal/mol)

COC(=O)CC(C)SC + hydrogen ([H][H]) → CCCC(=O)OC + methanethiol (CS); broken C-S in COC(=O)CC(C)SC 71.9, H-H in hydrogen ([H][H]) 104.1; formed C-H in CCCC(=O)OC 99.2, S-H in methanethiol (CS) 86.1; ΔH 176.0 - 185.3 = -9.3 kcal/mol